# Isomers of C13H13N3 (calculated, isolated molecules, 298.15 K, from a machine-learned potential, ±0.03 eV)

| isomer | relative enthalpy (eV) |
| --- | --- |
| C=C(CCc1ccccc1)c1cnnnc1 | 1.330 |
| Nc1ccc([C@@H]2CN2c2ccncc2)cc1 | 0.000 |